Bonds broken and formed, computed (isolated molecules, 298.15 K, bond dissociation enthalpies in kJ/mol, machine-learned potential, ±1.8 kJ/mol)

O=CCON=O + OO → O=CCOO + O=NO
Broken: O-N in O=CCON=O 169.3, O-O in OO 209.5
Formed: O-O in O=CCOO 190.4, N-O in O=NO 207.5
ΔH = 378.8 - 397.9 = -19.1 kJ/mol

O=NOCBr + F → FCBr + O=NO
Broken: C-O in O=NOCBr 241.5, F-H in F 570.3
Formed: C-F in FCBr 458.1, O-H in O=NO 330.3
ΔH = 811.8 - 788.4 = 23.4 kJ/mol

O=NOCCF + Br → FCCBr + O=NO
Broken: C-O in O=NOCCF 249.3, Br-H in Br 364.7
Formed: C-Br in FCCBr 292.8, O-H in O=NO 330.3
ΔH = 614.0 - 623.1 = -9.1 kJ/mol

O=NOCCl + C → CCON=O + Cl
Broken: C-Cl in O=NOCCl 340.4, C-H in C 438.0
Formed: C-C in CCON=O 370.6, Cl-H in Cl 431.1
ΔH = 778.4 - 801.7 = -23.3 kJ/mol